Relaxed molecules: calculated positions (Å); atoms in no particular order

29
C12H14O2S
H -2.70 -0.92 4.07
H -2.38 -0.83 1.81
H -1.23 -1.39 -0.27
H -0.32 0.57 -5.25
O 3.70 -1.46 -0.82
H -0.70 2.20 -4.62
C 0.67 0.49 2.50
H -3.21 0.63 3.36
H 0.67 -1.48 -1.59
C 0.64 -0.53 0.30
H -2.80 0.53 5.09
C -0.69 -0.87 0.51
C 1.36 -0.87 -0.99
C 2.54 -1.75 -0.64
H 2.35 0.44 1.18
C 1.31 0.16 1.32
H 2.27 -2.70 -0.14
C -1.35 -0.55 1.69
C -0.67 0.14 2.69
O -1.21 0.51 3.88
H -1.99 0.99 -4.82
C -0.94 1.14 -4.56
C 1.76 0.33 -1.78
C 0.95 0.97 -2.63
H 2.77 0.70 -1.65
H 1.19 1.01 3.29
C -2.56 0.16 4.10
H 1.29 1.84 -3.17
S -0.73 0.54 -2.87

Bonds of each atom but hydrogen, with their lengths:
O5: C14 1.21
C7: C16 1.38, C19 1.40, H26 1.08
C10: C12 1.39, C13 1.52, C16 1.40
C12: H3 1.08, C10 1.39, C18 1.39
C13: H9 1.10, C10 1.52, C14 1.51, C23 1.49
C14: O5 1.21, C13 1.51, H17 1.11
C16: C7 1.38, C10 1.40, H15 1.09
C18: H2 1.07, C12 1.39, C19 1.39
C19: C7 1.40, C18 1.39, O20 1.36
O20: C19 1.36, C27 1.41
C22: H4 1.09, H6 1.09, H21 1.09, S29 1.81
C23: C13 1.49, C24 1.34, H25 1.08
C24: C23 1.34, H28 1.08, S29 1.75
C27: H1 1.09, H8 1.09, H11 1.08, O20 1.41
S29: C22 1.81, C24 1.75

Double bonds: O5=C14, C23=C24
Aromatic bonds: C7:C16, C7:C19, C10:C12, C10:C16, C12:C18, C18:C19

SMILES: COc1ccc([C@H](C=O)/C=C\SC)cc1

Atoms in the order of the SMILES: C27, O20, C19, C7, C16, C10, C13, C14, O5, C23, C24, S29, C22, C12, C18

14
C4H6N2O2
C 1.11 0.42 0.13
C -1.12 -0.24 -0.50
H -0.75 -0.05 -2.56
N -0.31 -0.96 1.66
O 1.70 0.82 -2.21
H -1.26 -1.29 1.76
H 1.78 -0.41 0.34
N -0.39 0.07 -1.63
H 0.00 -0.66 2.57
O -2.22 -0.73 -0.48
C 0.91 0.49 -1.37
H 1.57 1.34 0.48
H -0.72 1.06 1.10
C -0.28 0.14 0.71

Bonds of each atom but hydrogen, with their lengths:
C1: H7 1.09, C11 1.51, H12 1.09, C14 1.53
C2: N8 1.38, O10 1.20, C14 1.52
N4: H6 1.01, H9 1.01, C14 1.45
O5: C11 1.20
N8: C2 1.38, H3 1.00, C11 1.39
O10: C2 1.20
C11: C1 1.51, O5 1.20, N8 1.39
C14: C1 1.53, C2 1.52, N4 1.45, H13 1.09

Double bonds: C2=O10, O5=C11

SMILES: N[C@H]1CC(=O)NC1=O

Atoms in the order of the SMILES: N4, C14, C1, C11, O5, N8, C2, O10

20
C6H9NO3S
C 1.72 -1.10 -0.45
S -2.47 0.66 -0.41
C 0.88 -1.81 0.58
N 3.13 -1.53 -0.47
C -0.54 -0.11 1.32
O -0.42 -1.27 0.60
C 1.32 -0.17 -1.30
C -1.44 0.82 0.98
H -1.56 1.68 1.62
H 0.10 -0.02 2.19
H -2.19 3.04 -0.75
O 3.42 -2.43 0.31
H -3.73 2.40 -1.38
H 1.35 -1.74 1.56
H 2.02 0.26 -2.00
H 0.79 -2.86 0.33
H -3.54 2.67 0.36
C -3.02 2.37 -0.54
O 3.90 -1.01 -1.25
H 0.29 0.15 -1.30

Bonds of each atom but hydrogen, with their lengths:
C1: C3 1.51, N4 1.47, C7 1.32
S2: C8 1.74, C18 1.80
C3: C1 1.51, O6 1.41, H14 1.09, H16 1.08
N4: C1 1.47, O12 1.23, O19 1.21
C5: O6 1.37, C8 1.34, H10 1.08
O6: C3 1.41, C5 1.37
C7: C1 1.32, H15 1.08, H20 1.08
C8: S2 1.74, C5 1.34, H9 1.08
O12: N4 1.23
C18: S2 1.80, H11 1.09, H13 1.10, H17 1.08
O19: N4 1.21

Double bonds: C1=C7, N4=O19, C5=C8

SMILES: C=C(CO/C=C\SC)[N+](=O)[O-]

Atoms in the order of the SMILES: C7, C1, C3, O6, C5, C8, S2, C18, N4, O19, O12

18
C7H9NO
H -1.29 2.25 0.28
H -2.05 -0.10 -1.18
N 0.94 -1.81 1.91
H -0.14 2.91 -0.89
H -1.12 1.48 -2.67
C 0.20 0.87 -0.36
C 2.51 -3.79 2.22
C 1.80 -2.84 2.03
C -0.72 2.02 -0.62
H 3.15 -4.63 2.37
C 1.03 -1.05 0.88
H -0.59 0.24 1.50
C -1.68 1.71 -1.76
H -2.31 2.58 -1.96
H 0.94 0.66 -1.13
C 0.13 0.07 0.71
H 1.77 -1.23 0.10
O -2.57 0.66 -1.43

Bonds of each atom but hydrogen, with their lengths:
N3: C8 1.35, C11 1.28
C6: C9 1.50, H15 1.09, C16 1.34
C7: C8 1.20, H10 1.07
C8: N3 1.35, C7 1.20
C9: H1 1.09, H4 1.10, C6 1.50, C13 1.52
C11: N3 1.28, C16 1.45, H17 1.09
C13: H5 1.09, C9 1.52, H14 1.09, O18 1.42
C16: C6 1.34, C11 1.45, H12 1.08
O18: H2 0.95, C13 1.42

Double bonds: N3=C11, C6=C16
Triple bond: C7#C8

SMILES: C#C/N=C/C=C/CCO

Atoms in the order of the SMILES: C7, C8, N3, C11, C16, C6, C9, C13, O18

23
C9H11NOS
H 2.39 -0.85 -2.55
H 3.58 0.04 0.88
H -0.71 1.40 -3.78
C 2.60 0.38 -0.85
H 2.58 -1.28 0.36
C 0.96 0.72 -2.71
H -0.71 -2.38 1.17
H 1.55 1.61 -2.92
H -0.89 -0.26 -2.98
C -0.28 0.61 -3.18
H -4.25 0.87 3.20
C -0.87 -1.32 0.99
H -2.82 1.62 3.91
C -0.29 -0.73 -0.07
H -0.43 0.32 -0.28
C -3.27 0.67 3.63
C -2.41 -0.04 2.69
H -3.41 0.08 4.54
O 2.97 1.53 -1.00
C 1.70 -0.31 -1.89
C -1.70 -0.62 1.90
N 3.03 -0.40 0.17
S 0.66 -1.64 -1.23

Bonds of each atom but hydrogen, with their lengths:
C4: O19 1.22, C20 1.54, N22 1.35
C6: H8 1.09, C10 1.33, C20 1.51
C10: H3 1.08, C6 1.33, H9 1.08
C12: H7 1.09, C14 1.34, C21 1.42
C14: C12 1.34, H15 1.08, S23 1.75
C16: H11 1.09, H13 1.09, C17 1.46, H18 1.09
C17: C16 1.46, C21 1.21
O19: C4 1.22
C20: H1 1.10, C4 1.54, C6 1.51, S23 1.81
C21: C12 1.42, C17 1.21
N22: H2 1.00, C4 1.35, H5 1.01
S23: C14 1.75, C20 1.81

Double bonds: C4=O19, C6=C10, C12=C14
Triple bond: C17#C21

SMILES: C=C[C@H](S/C=C/C#CC)C(N)=O

Atoms in the order of the SMILES: C10, C6, C20, S23, C14, C12, C21, C17, C16, C4, N22, O19

24
C8H14O2
C -0.84 -0.02 -0.61
H 1.12 0.87 -0.97
C 0.06 0.99 1.60
H -1.33 1.89 0.29
O 1.12 0.41 1.48
C -0.53 -1.50 -0.29
H -1.94 0.52 1.17
C -0.19 1.91 2.77
H -0.40 2.91 2.42
C 0.74 -0.84 -2.22
H 0.00 -1.14 -2.97
H 0.74 -2.88 -1.44
H 1.79 -0.98 0.31
C 0.29 0.45 -1.54
H -1.77 0.01 -1.19
C -1.07 0.87 0.60
H -0.37 -1.69 0.77
H 0.68 1.92 3.42
H -0.05 1.21 -2.24
C 0.75 -1.85 -1.08
H -1.35 -2.14 -0.61
H -1.06 1.57 3.32
H 1.72 -0.77 -2.70
O 1.91 -1.73 -0.29

Bonds of each atom but hydrogen, with their lengths:
C1: C6 1.55, C14 1.54, H15 1.10, C16 1.52
C3: O5 1.21, C8 1.51, C16 1.51
O5: C3 1.21
C6: C1 1.55, H17 1.09, C20 1.54, H21 1.09
C8: C3 1.51, H9 1.08, H18 1.09, H22 1.08
C10: H11 1.10, C14 1.53, C20 1.52, H23 1.09
C14: C1 1.54, H2 1.09, C10 1.53, H19 1.09
C16: C1 1.52, C3 1.51, H4 1.10, H7 1.10
C20: C6 1.54, C10 1.52, H12 1.09, O24 1.41
O24: H13 0.97, C20 1.41

Double bond: C3=O5

SMILES: CC(=O)C[C@H]1CC[C@@H](O)C1

Atoms in the order of the SMILES: C8, C3, O5, C16, C1, C14, C10, C20, O24, C6